Proton affinities, computed (gas phase, 298.15 K, machine-learned potential, ±0.02 eV):

**N#CC[SiH2]Cc1ccc(F)cc1**

ion formed: atom, proton affinity (eV)
[NH+]#CC[SiH2]Cc1ccc(F)cc1: N, 8.603

**C=COC(C#N)C=CC(=C)C**

C=COC(C#[NH+])C=CC(=C)C: N, 8.224